Vibrations (calculated, gas phase, harmonic)

**O=C(c1cccnn1)c1csc(OC(F)(F)F)c1S, C10H5F3N2O2S2**

Vibrational wavenumbers, cm⁻¹: 19, 22, 31, 49, 69, 108, 126, 154, 184, 211, 217, 266, 308, 321, 368, 381, 388, 416, 426, 449, 477, 504, 540, 587, 633, 635, 638, 678, 706, 734, 747, 768, 809, 822, 859, 887, 912, 922, 981, 987, 1025, 1028, 1066, 1093, 1124, 1171, 1179, 1210, 1218, 1230, 1249, 1295, 1308, 1407, 1423, 1465, 1487, 1571, 1600, 1622, 1695, 2687, 3196, 3212, 3229, 3276
Zero-point energy: 373 kJ/mol
Entropy at 298.15 K (vibrations below 60 cm^-1 counted as 60): 549.9 J/(mol K)
Rotational constants (GHz): 0.806, 0.156, 0.137

**COc1ccc(/C=N/O)c2cccc(C(=O)O[C@@H]3CCCCN3)c12, C18H20N2O4**

Vibrational wavenumbers, cm⁻¹: 10, 32, 47, 62, 85, 92, 94, 114, 129, 143, 155, 178, 203, 220, 234, 247, 262, 281, 312, 326, 346, 361, 389, 397, 416, 426, 440, 472, 496, 499, 526, 548, 561, 605, 640, 656, 665, 709, 743, 768, 777, 784, 804, 817, 828, 837, 843, 852, 868, 907, 921, 924, 932, 945, 960, 969, 985, 991, 1007, 1070, 1076, 1084, 1091, 1100, 1137, 1149, 1178, 1181, 1186, 1196, 1200, 1218, 1225, 1236, 1248, 1291, 1295, 1301, 1312, 1319, 1354, 1359, 1376, 1382, 1394, 1398, 1399, 1418, 1428, 1442, 1461, 1478, 1480, 1489, 1500, 1502, 1510, 1514, 1517, 1523, 1561, 1634, 1637, 1655, 1675, 1773, 2993, 3026, 3036, 3041, 3053, 3081, 3086, 3094, 3100, 3108, 3117, 3135, 3158, 3184, 3199, 3203, 3217, 3226, 3555, 3842
Zero-point energy: 946 kJ/mol
Entropy at 298.15 K (vibrations below 60 cm^-1 counted as 60): 633.6 J/(mol K)
Rotational constants (GHz): 0.492, 0.130, 0.117

**COc1ccc([C@@H](C)c2ocnc2Sc2nc(C)no2)cn1, C14H14N4O3S**

Vibrational wavenumbers, cm⁻¹: 20, 45, 46, 56, 66, 84, 109, 123, 145, 149, 173, 190, 196, 210, 233, 236, 252, 264, 317, 335, 353, 378, 395, 441, 464, 496, 513, 528, 565, 606, 644, 656, 663, 689, 708, 719, 747, 769, 786, 843, 848, 853, 902, 943, 945, 984, 990, 994, 1017, 1028, 1036, 1048, 1058, 1070, 1076, 1115, 1126, 1147, 1188, 1203, 1209, 1234, 1240, 1271, 1285, 1312, 1330, 1334, 1351, 1354, 1363, 1419, 1427, 1432, 1475, 1483, 1486, 1495, 1502, 1507, 1512, 1530, 1536, 1554, 1599, 1618, 1620, 1657, 3050, 3053, 3054, 3061, 3130, 3135, 3137, 3137, 3158, 3159, 3168, 3178, 3213, 3286
Zero-point energy: 717 kJ/mol
Entropy at 298.15 K (vibrations below 60 cm^-1 counted as 60): 611.4 J/(mol K)
Rotational constants (GHz): 0.416, 0.247, 0.194

**CN(C)[C@@](COC(=O)O)(C(=O)Nc1ccccc1)c1ccccc1, C18H20N2O4**

Vibrational wavenumbers, cm⁻¹: 15, 29, 32, 44, 59, 65, 84, 94, 115, 139, 150, 172, 202, 214, 239, 251, 256, 277, 288, 318, 347, 355, 381, 413, 413, 422, 432, 503, 515, 518, 546, 555, 583, 592, 625, 626, 666, 692, 708, 710, 723, 743, 766, 772, 801, 812, 847, 860, 868, 875, 920, 939, 949, 984, 993, 998, 1005, 1009, 1015, 1017, 1031, 1049, 1055, 1076, 1095, 1100, 1110, 1114, 1127, 1166, 1173, 1175, 1191, 1197, 1200, 1212, 1226, 1245, 1256, 1266, 1307, 1311, 1326, 1339, 1357, 1364, 1382, 1441, 1449, 1474, 1478, 1482, 1494, 1508, 1512, 1524, 1532, 1534, 1543, 1570, 1631, 1641, 1650, 1653, 1745, 1819, 2987, 3022, 3079, 3087, 3102, 3124, 3158, 3166, 3181, 3186, 3188, 3191, 3196, 3199, 3207, 3210, 3215, 3251, 3548, 3819
Zero-point energy: 944 kJ/mol
Entropy at 298.15 K (vibrations below 60 cm^-1 counted as 60): 645.9 J/(mol K)
Rotational constants (GHz): 0.409, 0.147, 0.135

**NS(=O)(=O)c1nnncc1OC(F)(F)F, C4H3F3N4O3S**

Vibrational wavenumbers, cm⁻¹: 27, 42, 62, 93, 112, 170, 178, 240, 276, 278, 343, 374, 416, 419, 454, 488, 529, 538, 580, 603, 631, 649, 660, 718, 756, 793, 858, 913, 935, 952, 975, 1097, 1115, 1163, 1214, 1230, 1235, 1258, 1325, 1358, 1424, 1441, 1575, 1581, 1602, 3233, 3540, 3652
Zero-point energy: 264 kJ/mol
Entropy at 298.15 K (vibrations below 60 cm^-1 counted as 60): 481.3 J/(mol K)
Rotational constants (GHz): 0.815, 0.447, 0.324